**Calculated electron affinities of radicals (isolated molecules, 298.15 K, ±1.9 kJ/mol)**

| radical | anion | electron affinity (kJ/mol) |
| --- | --- | --- |
| CC[C](Br)C(=O)OC | CC[C-](Br)C(=O)OC | 178 |
| CC[C](Br)C(C)=O | CC[C-](Br)C(C)=O | 185 |
| [CH2]C(=O)C(Br)CC | [CH2-]C(=O)C(Br)CC | 220 |
| [CH2]C(=O)CC(Br)CC | [CH2-]C(=O)CC(Br)CC | 218 |